Electron affinities of radicals (computed, isolated molecules, 298.15 K, ±0.02 eV):

| radical | anion | electron affinity (eV) |
| --- | --- | --- |
| [CH2]S(=O)CC#CCC | [CH2-]S(=O)CC#CCC | 1.800 |
| CCC#C[CH]S(C)=O | CCC#C[CH-]S(C)=O | 1.809 |
| [CH2]C(=O)C#CCCC | [CH2-]C(=O)C#CCCC | 2.059 |
| CCC#C[CH]S(C)(=O)=O | CCC#C[CH-]S(C)(=O)=O | 2.202 |
| [CH2]S(=O)(=O)CC#CCC | [CH2-]S(=O)(=O)CC#CCC | 2.347 |